## Vibrations (calculated, gas phase, harmonic)

### COC/C(=N/Cc1ccco1)OC, C9H13NO3

Frequencies (harmonic, cm-1): 22, 41, 66, 77, 100, 116, 159, 190, 199, 228, 242, 283, 320, 365, 446, 518, 587, 611, 629, 696, 740, 786, 823, 829, 876, 899, 943, 961, 990, 1006, 1023, 1093, 1103, 1118, 1139, 1168, 1184, 1188, 1206, 1226, 1235, 1241, 1250, 1296, 1331, 1377, 1397, 1435, 1476, 1479, 1486, 1495, 1500, 1511, 1515, 1525, 1556, 1652, 1735, 3012, 3014, 3045, 3049, 3053, 3078, 3113, 3137, 3149, 3170, 3260, 3283, 3292
Zero-point energy: 5.849 eV
Entropy at 298.15 K (vibrations below 60 cm^-1 counted as 60): 489.9 J/(mol K)
Rotational constants (GHz): 1.767, 0.351, 0.312

### COC/C(=N\Cc1ccco1)OC, C9H13NO3

Frequencies (harmonic, cm-1): 34, 61, 65, 80, 111, 156, 189, 203, 213, 237, 264, 316, 357, 413, 439, 465, 584, 613, 644, 719, 745, 769, 828, 857, 880, 900, 939, 955, 982, 994, 1030, 1080, 1094, 1110, 1158, 1182, 1186, 1186, 1220, 1227, 1236, 1250, 1281, 1307, 1335, 1376, 1410, 1426, 1477, 1481, 1490, 1495, 1498, 1502, 1508, 1511, 1548, 1643, 1733, 3005, 3037, 3047, 3057, 3070, 3094, 3108, 3136, 3147, 3170, 3257, 3269, 3290
Zero-point energy: 5.869 eV
Entropy at 298.15 K (vibrations below 60 cm^-1 counted as 60): 479.5 J/(mol K)
Rotational constants (GHz): 1.229, 0.548, 0.447

### c1cnnc(CSc2cc3nscc3cn2)c1, C11H8N4S2

Frequencies (harmonic, cm-1): 13, 22, 53, 90, 114, 148, 204, 217, 280, 310, 358, 361, 374, 422, 446, 495, 504, 533, 606, 639, 653, 668, 707, 731, 757, 771, 794, 828, 832, 845, 854, 871, 881, 889, 942, 946, 964, 1014, 1034, 1068, 1082, 1108, 1148, 1172, 1182, 1224, 1244, 1261, 1276, 1299, 1328, 1409, 1429, 1450, 1467, 1473, 1489, 1529, 1601, 1626, 1632, 3089, 3156, 3157, 3190, 3202, 3214, 3214, 3245
Zero-point energy: 4.782 eV
Entropy at 298.15 K (vibrations below 60 cm^-1 counted as 60): 494.2 J/(mol K)
Rotational constants (GHz): 0.878, 0.196, 0.181

### O/N=C/[C@H]1CCSCS1, C5H9NOS2

Frequencies (harmonic, cm-1): 60, 98, 175, 196, 224, 274, 307, 322, 390, 403, 420, 493, 661, 696, 696, 719, 776, 797, 876, 937, 959, 973, 992, 1052, 1122, 1150, 1199, 1206, 1239, 1272, 1291, 1328, 1348, 1392, 1434, 1438, 1467, 1477, 1695, 3037, 3047, 3054, 3072, 3096, 3125, 3131, 3133, 3843
Zero-point energy: 3.849 eV
Entropy at 298.15 K (vibrations below 60 cm^-1 counted as 60): 402.7 J/(mol K)
Rotational constants (GHz): 1.717, 0.855, 0.735

### O/N=C\[C@H]1CCSCS1, C5H9NOS2

Frequencies (harmonic, cm-1): 52, 76, 162, 206, 226, 266, 315, 336, 375, 432, 480, 573, 631, 677, 702, 769, 791, 816, 872, 887, 925, 971, 1026, 1063, 1118, 1146, 1183, 1214, 1227, 1266, 1309, 1334, 1337, 1379, 1392, 1435, 1468, 1473, 1704, 3037, 3039, 3049, 3061, 3095, 3109, 3130, 3172, 3841
Zero-point energy: 3.853 eV
Entropy at 298.15 K (vibrations below 60 cm^-1 counted as 60): 403.3 J/(mol K)
Rotational constants (GHz): 2.279, 0.741, 0.609

### O=C(CC(F)(F)F)/N=C\Oc1ccccc1, C10H8F3NO2

Frequencies (harmonic, cm-1): 23, 29, 37, 71, 82, 92, 138, 149, 269, 287, 337, 372, 398, 419, 441, 477, 534, 536, 544, 585, 622, 651, 704, 714, 758, 773, 843, 847, 868, 895, 924, 962, 980, 986, 1006, 1020, 1044, 1089, 1096, 1155, 1174, 1184, 1187, 1226, 1268, 1289, 1320, 1323, 1351, 1376, 1416, 1468, 1492, 1529, 1643, 1647, 1746, 1784, 3094, 3162, 3164, 3190, 3196, 3204, 3212, 3218
Zero-point energy: 4.626 eV
Entropy at 298.15 K (vibrations below 60 cm^-1 counted as 60): 502.6 J/(mol K)
Rotational constants (GHz): 0.964, 0.315, 0.275